Computed conformers (isolated molecules, atoms numbered as in the SMILES, hydrogens last, machine-learned potential, ±0.1 kcal/mol)

CO[C@@H]1N[C@@H](C)CN1C(=O)O[C@@H]1C[C@@H](C(C)(C)C)CO1

conformer	shape	relative energy (kcal/mol)
1	C1-O2-C3-N4 -177°; C7-N8-C9-O10 168°; N8-C9-O11-C12 -176°; C9-O11-C12-C13 -83°; C13-C14-C15-C16 -61°	0.00
2	C1-O2-C3-N4 -177°; C7-N8-C9-O10 -12°; N8-C9-O11-C12 -173°; C9-O11-C12-C13 -161°; C13-C14-C15-C16 -64°	0.33
3	C1-O2-C3-N4 -118°; C7-N8-C9-O10 0°; N8-C9-O11-C12 179°; C9-O11-C12-C13 -81°; C13-C14-C15-C16 178°	1.73
4	C1-O2-C3-N4 -177°; C7-N8-C9-O10 166°; N8-C9-O11-C12 -178°; C9-O11-C12-C13 53°; C13-C14-C15-C16 -177°	1.82
5	C1-O2-C3-N4 53°; C7-N8-C9-O10 -12°; N8-C9-O11-C12 -169°; C9-O11-C12-C13 -161°; C13-C14-C15-C16 -62°	2.68

CO[C@@H]1N[C@@H](C)CN1C(=O)O[C@@H]1C[C@H](C(C)(C)C)CO1

conformer	shape	relative energy (kcal/mol)
1	C1-O2-C3-N4 -73°; C7-N8-C9-O10 -6°; N8-C9-O11-C12 -179°; C9-O11-C12-C13 -77°; C13-C14-C15-C16 -54°	0.00
2	C1-O2-C3-N4 -69°; C7-N8-C9-O10 -4°; N8-C9-O11-C12 -174°; C9-O11-C12-C13 -159°; C13-C14-C15-C16 -56°	0.22
3	C1-O2-C3-N4 -74°; C7-N8-C9-O10 172°; N8-C9-O11-C12 180°; C9-O11-C12-C13 -79°; C13-C14-C15-C16 66°	1.01
4	C1-O2-C3-N4 -179°; C7-N8-C9-O10 167°; N8-C9-O11-C12 -178°; C9-O11-C12-C13 -80°; C13-C14-C15-C16 -176°	1.38
5	C1-O2-C3-N4 53°; C7-N8-C9-O10 164°; N8-C9-O11-C12 -177°; C9-O11-C12-C13 -80°; C13-C14-C15-C16 -176°	3.03

CO[C@@H]1N[C@@H](C)CN1C(=O)O[C@H]1C[C@@H](C(C)(C)C)CO1

conformer	shape	relative energy (kcal/mol)
1	C1-O2-C3-N4 -176°; C7-N8-C9-O10 167°; N8-C9-O11-C12 174°; C9-O11-C12-C13 162°; C13-C14-C15-C16 56°	0.00
2	C1-O2-C3-N4 -178°; C7-N8-C9-O10 -13°; N8-C9-O11-C12 179°; C9-O11-C12-C13 78°; C13-C14-C15-C16 -64°	0.11
3	C1-O2-C3-N4 -75°; C7-N8-C9-O10 169°; N8-C9-O11-C12 172°; C9-O11-C12-C13 160°; C13-C14-C15-C16 57°	1.74